## Bond dissociation enthalpy by substituent, computed (isolated molecules, 298.15 K, ±0.5 kcal/mol)

substituent	molecule	product	bond dissociation enthalpy (kcal/mol)
ethynyl	C#CCNS(=O)(=O)c1cccc(Cl)c1	C#C[CH]NS(=O)(=O)c1cccc(Cl)c1 + [H]	84.5
methoxycarbonyl	COC(=O)CNS(=O)(=O)c1cccc(Cl)c1	COC(=O)[CH]NS(=O)(=O)c1cccc(Cl)c1 + [H]	84.9
phenyl	O=S(=O)(NCc1ccccc1)c1cccc(Cl)c1	O=S(=O)(N[CH]c1ccccc1)c1cccc(Cl)c1 + [H]	88.6
nitro	O=[N+]([O-])CNS(=O)(=O)c1cccc(Cl)c1	O=[N+]([O-])[CH]NS(=O)(=O)c1cccc(Cl)c1 + [H]	90.8
dimethylamino	CN(C)CNS(=O)(=O)c1cccc(Cl)c1	CN(C)[CH]NS(=O)(=O)c1cccc(Cl)c1 + [H]	91.1
amino	NCNS(=O)(=O)c1cccc(Cl)c1	N[CH]NS(=O)(=O)c1cccc(Cl)c1 + [H]	91.4
mercapto	O=S(=O)(NCS)c1cccc(Cl)c1	O=S(=O)(N[CH]S)c1cccc(Cl)c1 + [H]	91.9
methylsulfonyl	CS(=O)(=O)CNS(=O)(=O)c1cccc(Cl)c1	CS(=O)(=O)[CH]NS(=O)(=O)c1cccc(Cl)c1 + [H]	93.5
cyclopropyl	O=S(=O)(NCC1CC1)c1cccc(Cl)c1	O=S(=O)(N[CH]C1CC1)c1cccc(Cl)c1 + [H]	93.7
aminomethyl	NCCNS(=O)(=O)c1cccc(Cl)c1	NC[CH]NS(=O)(=O)c1cccc(Cl)c1 + [H]	94.2
methoxy	COCNS(=O)(=O)c1cccc(Cl)c1	CO[CH]NS(=O)(=O)c1cccc(Cl)c1 + [H]	94.4
methyl	CCNS(=O)(=O)c1cccc(Cl)c1	C[CH]NS(=O)(=O)c1cccc(Cl)c1 + [H]	94.5
isopropyl	CC(C)CNS(=O)(=O)c1cccc(Cl)c1	CC(C)[CH]NS(=O)(=O)c1cccc(Cl)c1 + [H]	95.0
tert-butyl	CC(C)(C)CNS(=O)(=O)c1cccc(Cl)c1	CC(C)(C)[CH]NS(=O)(=O)c1cccc(Cl)c1 + [H]	95.1
hydroxy	O=S(=O)(NCO)c1cccc(Cl)c1	O=S(=O)(N[CH]O)c1cccc(Cl)c1 + [H]	95.1
hydroxymethyl	O=S(=O)(NCCO)c1cccc(Cl)c1	O=S(=O)(N[CH]CO)c1cccc(Cl)c1 + [H]	95.4
trifluoromethyl	O=S(=O)(NCC(F)(F)F)c1cccc(Cl)c1	O=S(=O)(N[CH]C(F)(F)F)c1cccc(Cl)c1 + [H]	95.8
H	CNS(=O)(=O)c1cccc(Cl)c1	[CH2]NS(=O)(=O)c1cccc(Cl)c1 + [H]	95.9
chloro	O=S(=O)(NCCl)c1cccc(Cl)c1	O=S(=O)(N[CH]Cl)c1cccc(Cl)c1 + [H]	96.0
acetoxy	CC(=O)OCNS(=O)(=O)c1cccc(Cl)c1	CC(=O)O[CH]NS(=O)(=O)c1cccc(Cl)c1 + [H]	100.4